Enthalpies of homolysis (computed, gas phase, 298.15 K, from a machine-learned potential, ±2 kJ/mol)

**CN(C)C(N)C(=O)NCC1CO1**

bond: radicals formed, enthalpy of homolysis (kJ/mol)
N-H: CN(C)C(N)C(=O)[N]CC1CO1 + hydrogen atom ([H]), 469
C-H: CN(C)C(N)C(=O)NC[C]1CO1 + hydrogen atom ([H]), 436
C-H: CN(C)C(N)C(=O)NCC1[CH]O1 + hydrogen atom ([H]), 431
C-N: CN(C)C(N)[C]=O + [NH]CC1CO1, 421
N-H: CN(C)C([NH])C(=O)NCC1CO1 + hydrogen atom ([H]), 419
C-N: CN(C)C(N)C([NH])=O + [CH2]C1CO1, 405
C-H: [CH2]N(C)C(N)C(=O)NCC1CO1 + hydrogen atom ([H]), 401
C-H: CN(C)C(N)C(=O)N[CH]C1CO1 + hydrogen atom ([H]), 383
C-C: [CH2]NC(=O)C(N)N(C)C + [CH]1CO1, 373
C-H: CN(C)[C](N)C(=O)NCC1CO1 + hydrogen atom ([H]), 347
C-C: CN(C)[CH]N + O=[C]NCC1CO1, 346
C-N: methyl radical ([CH3]) + C[N]C(N)C(=O)NCC1CO1, 331
C-N: CN(C)[CH]C(=O)NCC1CO1 + amino radical ([NH2]), 329
C-N: C[N]C + N[CH]C(=O)NCC1CO1, 279

**CN(C)C(N)C(=O)NCF**

N-H: CN(C)C(N)C(=O)[N]CF + hydrogen atom ([H]), 474
C-F: [CH2]NC(=O)C(N)N(C)C + fluorine atom ([F]), 454
C-N: CN(C)C(N)C([NH])=O + [CH2]F, 434
N-H: CN(C)C([NH])C(=O)NCF + hydrogen atom ([H]), 422
C-N: CN(C)C(N)[C]=O + [NH]CF, 415
C-H: CN(C)C(N)C(=O)N[CH]F + hydrogen atom ([H]), 412
C-H: [CH2]N(C)C(N)C(=O)NCF + hydrogen atom ([H]), 396
C-C: CN(C)[CH]N + O=[C]NCF, 351
C-H: CN(C)[C](N)C(=O)NCF + hydrogen atom ([H]), 344
C-N: methyl radical ([CH3]) + C[N]C(N)C(=O)NCF, 335
C-N: CN(C)[CH]C(=O)NCF + amino radical ([NH2]), 329
C-N: C[N]C + N[CH]C(=O)NCF, 275

**CN(C)C(N)C(=O)NCN**

N-H: CN(C)C(N)C(=O)[N]CN + hydrogen atom ([H]), 472
N-H: CN(C)C(N)C(=O)NC[NH] + hydrogen atom ([H]), 428
N-H: CN(C)C([NH])C(=O)NCN + hydrogen atom ([H]), 422
C-N: CN(C)C(N)[C]=O + [NH]CN, 421
C-H: [CH2]N(C)C(N)C(=O)NCN + hydrogen atom ([H]), 400
C-N: CN(C)C(N)C([NH])=O + [CH2]N, 399
C-H: CN(C)C(N)C(=O)N[CH]N + hydrogen atom ([H]), 391
C-C: CN(C)[CH]N + NCN[C]=O, 349
C-H: CN(C)[C](N)C(=O)NCN + hydrogen atom ([H]), 348
C-N: [CH2]NC(=O)C(N)N(C)C + amino radical ([NH2]), 345
C-N: methyl radical ([CH3]) + C[N]C(N)C(=O)NCN, 336
C-N: CN(C)[CH]C(=O)NCN + amino radical ([NH2]), 332
C-N: C[N]C + N[CH]C(=O)NCN, 297